**Acidities (calculated, gas phase, 298.15 K, ±0.5 kcal/mol)**

COc1ccc(CO)[nH]1:

| ion formed | atom | deprotonation enthalpy (kcal/mol) |
| --- | --- | --- |
| COc1ccc(CO)[n-]1 | N | 348.1 |
| COc1ccc(C[O-])[nH]1 | O | 367.1 |

C=CC(=O)OCCCO:

| ion formed | atom | deprotonation enthalpy (kcal/mol) |
| --- | --- | --- |
| C=CC(=O)OCCC[O-] | O | 373.4 |

CN(C[N+](=O)[O-])C(=O)CS:

| ion formed | atom | deprotonation enthalpy (kcal/mol) |
| --- | --- | --- |
| CN(C[N+](=O)[O-])C(=O)C[S-] | S | 334.1 |
| CN([CH-][N+](=O)[O-])C(=O)CS | C | 338.6 |
| CN(C[N+](=O)[O-])C(=O)[CH-]S | C | 351.2 |

CC(=NO)N(C)C:

| ion formed | atom | deprotonation enthalpy (kcal/mol) |
| --- | --- | --- |
| CC(=N[O-])N(C)C | O | 368.6 |

C#CCOC(=O)CC#N:

| ion formed | atom | deprotonation enthalpy (kcal/mol) |
| --- | --- | --- |
| C#CCOC(=O)[CH-]C#N | C | 335.9 |
| [C-]#CCOC(=O)CC#N | C | 361.6 |

C=C(C)CO:

| ion formed | atom | deprotonation enthalpy (kcal/mol) |
| --- | --- | --- |
| C=C(C)C[O-] | O | 374.2 |

NC(=O)COC(=O)C(N)O:

| ion formed | atom | deprotonation enthalpy (kcal/mol) |
| --- | --- | --- |
| [NH-]C(=O)COC(=O)C(N)O | N | 344.2 |
| NC(=O)COC(=O)C(N)[O-] | O | 353.0 |
| NC(=O)COC(=O)[C-](N)O | C | 359.9 |
| [NH-]C(O)C(=O)OCC(N)=O | N | 360.1 |
| NC(=O)[CH-]OC(=O)C(N)O | C | 362.2 |

CC#CCOC=CS:

| ion formed | atom | deprotonation enthalpy (kcal/mol) |
| --- | --- | --- |
| CC#CCOC=C[S-] | S | 344.3 |

NCOO:

| ion formed | atom | deprotonation enthalpy (kcal/mol) |
| --- | --- | --- |
| NCO[O-] | O | 366.5 |
| [NH-]COO | N | 373.8 |

COC(CS)OC:

| ion formed | atom | deprotonation enthalpy (kcal/mol) |
| --- | --- | --- |
| COC(C[S-])OC | S | 351.3 |